Computed conformers of NC(=O)[C@@H]1CC[C@@H]2C[C@H]2C1 (gas phase, atoms numbered as in the SMILES, hydrogens last, ±0.1 kcal/mol)

conformer	shape	ΔE (kcal/mol)
1	H11-N1-C2-O3 3°; N1-C2-C4-C5 -3°; C2 on C4 axial; C8 on C7 equatorial; C8 on C9 equatorial	0.00
2	H11-N1-C2-O3 -6°; N1-C2-C4-C5 -106°	0.76
3	H11-N1-C2-O3 -8°; N1-C2-C4-C5 60°	2.33